# Bonds broken and formed, computed (gas phase, 298.15 K, bond dissociation enthalpies in kcal/mol, from a machine-learned potential, ±0.5 kcal/mol)

CCCC(=O)O + BrBr -> CBr + O=C(O)CCBr: ΔH -4.6 kcal/mol
  broken: C-C in CCCC(=O)O 89.8, Br-Br in BrBr 46.0
  formed: C-Br in CBr 70.2, C-Br in O=C(O)CCBr 70.2

COCCC#CCF + OO -> COCCO + OC#CCF: ΔH -42.7 kcal/mol
  broken: C-C in COCCC#CCF 126.4, O-O in OO 50.1
  formed: C-O in COCCO 96.2, C-O in OC#CCF 123.0

Clc1nnsc1Cl + [H][H] -> Cl + Clc1cnns1: ΔH -18.6 kcal/mol
  broken: Cl-C in Clc1nnsc1Cl 98.2, H-H in [H][H] 104.1
  formed: Cl-H in Cl 103.0, C-H in Clc1cnns1 117.9

N=C(Cl)CN + F -> NCF + N=CCl: ΔH 10.6 kcal/mol
  broken: C-C in N=C(Cl)CN 86.8, F-H in F 136.3
  formed: C-F in NCF 113.6, C-H in N=CCl 98.9

O=[N+]([O-])c1conn1 + N -> Nc1conn1 + O=[NH+][O-]: ΔH -1.8 kcal/mol
  broken: C-N in O=[N+]([O-])c1conn1 72.7, N-H in N 107.2
  formed: C-N in Nc1conn1 111.3, N-H in O=[NH+][O-] 70.4

NCNCF + O -> NCNO + CF: ΔH 46.1 kcal/mol
  broken: N-C in NCNCF 92.1, O-H in O 118.6
  formed: N-O in NCNO 63.6, C-H in CF 101.0

C=C(C)C(O)(C#N)CO + C -> CC(O)(C#N)CO + C=CC: ΔH 3.3 kcal/mol
  broken: C-C in C=C(C)C(O)(C#N)CO 87.6, C-H in C 104.7
  formed: C-C in CC(O)(C#N)CO 81.4, C-H in C=CC 107.6

CCN1CC(N)CC1=O + F -> CCF + NC1CNC(=O)C1: ΔH 9.7 kcal/mol
  broken: C-N in CCN1CC(N)CC1=O 94.4, F-H in F 136.3
  formed: C-F in CCF 113.1, N-H in NC1CNC(=O)C1 107.9